Conformers of FC#C[C@H]1CCCC[C@H]2CCN[C@]2(C(F)F)N1 (computed, isolated molecules, atoms numbered as in the SMILES, hydrogens last, from a machine-learned potential, ±0.4 kJ/mol)

| conformer | shape | relative energy (kJ/mol) |
| --- | --- | --- |
| 1 | N12-C13-C14-F15 -61° | 0.0 |
| 2 | N12-C13-C14-F15 179° | 7.8 |
| 3 | N12-C13-C14-F15 -64° | 11.0 |
| 4 | N12-C13-C14-F15 53° | 14.6 |
| 5 | N12-C13-C14-F15 55° | 15.4 |